Computed bond strengths (isolated molecules, 298.15 K, ±1.8 kJ/mol):

**COC(O)CS**

bond	radicals formed	bond dissociation enthalpy (kJ/mol)
C-S	[CH2]C(O)OC + sulfanyl radical, [SH]	326.7
C-C	CO[CH]O + [CH2]S	356.9
C-O	methyl radical, [CH3] + [O]C(O)CS	360.7
S-H	COC(O)C[S] + hydrogen atom, [H]	368.2
C-O	methoxy radical, C[O] + O[CH]CS	378.7
C-H	COC(O)[CH]S + hydrogen atom, [H]	403.2
C-H	CO[C](O)CS + hydrogen atom, [H]	403.9
C-H	[CH2]OC(O)CS + hydrogen atom, [H]	406.7
C-O	CO[CH]CS + hydroxyl radical, [OH]	416.3
O-H	COC([O])CS + hydrogen atom, [H]	454.4

**ClCc1ccncc1**

bond	radicals formed	bond dissociation enthalpy (kJ/mol)
C-Cl	chlorine atom, [Cl] + [CH2]c1ccncc1	299.2
C-H	Cl[CH]c1ccncc1 + hydrogen atom, [H]	361.6
C-C	[CH2]Cl + [c]1ccncc1	416.6
C-H	ClCc1c[c]ncc1 + hydrogen atom, [H]	449.9
C-H	ClCc1[c]cncc1 + hydrogen atom, [H]	475.6